Reaction enthalpies from bond strengths (calculated, isolated molecules, 298.15 K, bond dissociation enthalpies in kJ/mol, machine-learned potential, ±2 kJ/mol)

CNC(=O)NC[N+](=O)[O-] + hydrogen chloride, Cl → CNCl + O=CNC[N+](=O)[O-]
Broken: N-C in CNC(=O)NC[N+](=O)[O-] 410, Cl-H in hydrogen chloride, Cl 431
Formed: N-Cl in CNCl 249, C-H in O=CNC[N+](=O)[O-] 402
ΔH = 841 - 651 = 190 kJ/mol

COCC(C)C1CC1 + water, O → COCC(C)(O)C1CC1 + hydrogen, [H][H]
Broken: C-H in COCC(C)C1CC1 404, O-H in water, O 496
Formed: C-O in COCC(C)(O)C1CC1 405, H-H in hydrogen, [H][H] 435
ΔH = 900 - 840 = 60 kJ/mol

CC(C)(C)C1CCC1=O + chlorine, ClCl → CC(C)(C)Cl + O=C1CCC1Cl
Broken: C-C in CC(C)(C)C1CCC1=O 339, Cl-Cl in chlorine, ClCl 242
Formed: C-Cl in CC(C)(C)Cl 357, C-Cl in O=C1CCC1Cl 318
ΔH = 581 - 675 = -94 kJ/mol

C#CCNC(=O)C(C)N + chlorine, ClCl → chloroacetylene, C#CCl + CC(N)C(=O)NCCl
Broken: C-C in C#CCNC(=O)C(C)N 484, Cl-Cl in chlorine, ClCl 242
Formed: C-Cl in chloroacetylene, C#CCl 459, C-Cl in CC(N)C(=O)NCCl 327
ΔH = 726 - 786 = -60 kJ/mol